# Enthalpies of isomers of C6H5F3OS, computed (gas phase, 298.15 K, ±0.9 kJ/mol)

| isomer | ΔH relative to the lowest isomer listed (kJ/mol) |
| --- | --- |
| C#C[C@H]1[C@@H](O)S[C@@H]1C(F)(F)F | 0 |
| C#C[C@H]1[C@@H](C(F)(F)F)S[C@H]1O | 9 |
| C#C[C@@H]1[C@@H](C(F)(F)F)S[C@H]1O | 9 |
| C#C[C@H]1[C@H](O)S[C@H]1C(F)(F)F | 11 |